Relaxed molecules, calculated positions (Å). Atoms in the order of the SMILES, hydrogens last

atom x y z
C1 -1.281 -1.419 0.628
C2 -1.427 -0.166 -0.193
O3 -2.497 0.188 -0.644
C4 -0.222 0.663 -0.458
C5 1.015 0.375 -0.035
C6 2.141 1.270 -0.353
O7 3.276 1.063 0.009
H8 -2.256 -1.882 0.739
H9 -0.871 -1.186 1.610
H10 -0.598 -2.115 0.142
H11 -0.410 1.556 -1.044
H12 1.246 -0.505 0.550
H13 1.884 2.160 -0.952

Bonds of each atom but hydrogen, with their lengths:
C1: C2 1.505, H8 1.085, H9 1.089, H10 1.090
C2: C1 1.505, O3 1.214, C4 1.486
O3: C2 1.214
C4: C2 1.486, C5 1.339, H11 1.085
C5: C4 1.339, C6 1.473, H12 1.082
C6: C5 1.473, O7 1.209, H13 1.103
O7: C6 1.209

Double bonds: C2=O3, C4=C5, C6=O7

C4=C5 E: C2 and C6 on opposite sides

SMILES: CC(=O)/C=C/C=O

atom x y z
C1 -0.283 -3.430 1.575
O2 -0.328 -2.878 0.253
C3 0.247 -1.674 0.135
O4 0.757 -1.077 1.044
C5 0.215 -1.231 -1.314
O6 0.409 0.148 -1.480
C7 -0.793 0.878 -1.508
O8 -1.471 0.890 -0.293
C9 -0.828 1.601 0.760
S10 -0.396 3.314 0.404
C11 1.353 3.131 -0.011
H12 -0.788 -4.386 1.508
H13 0.749 -3.560 1.893
H14 -0.792 -2.772 2.273
H15 1.036 -1.743 -1.818
H16 -0.722 -1.565 -1.764
H17 -1.489 0.432 -2.219
H18 -0.519 1.886 -1.813
H19 0.073 1.079 1.076
H20 -1.553 1.612 1.567
H21 1.898 2.711 0.831
H22 1.729 4.130 -0.216
H23 1.496 2.502 -0.886

Bonds of each atom but hydrogen, with their lengths:
C1: O2 1.433, H12 1.083, H13 1.088, H14 1.086
O2: C1 1.433, C3 1.339
C3: O2 1.339, O4 1.201, C5 1.516
O4: C3 1.201
C5: C3 1.516, O6 1.402, H15 1.091, H16 1.092
O6: C5 1.402, C7 1.407
C7: O6 1.407, O8 1.391, H17 1.090, H18 1.088
O8: C7 1.391, C9 1.424
C9: O8 1.424, S10 1.802, H19 1.088, H20 1.085
S10: C9 1.802, C11 1.807
C11: S10 1.807, H21 1.087, H22 1.087, H23 1.087

Double bond: C3=O4

SMILES: COC(=O)COCOCSC

atom x y z
C1 0.891 2.919 1.566
C2 1.900 2.391 0.556
C3 1.920 0.884 0.478
O4 0.628 0.462 -0.004
C5 0.502 -0.851 -0.148
O6 1.340 -1.682 0.078
O7 -0.736 -1.100 -0.596
C8 -1.017 -2.486 -0.807
C9 -2.457 -2.657 -1.246
N10 -3.199 -1.533 -1.313
O11 -2.870 -3.769 -1.505
H12 1.115 2.548 2.567
H13 0.908 4.006 1.601
H14 -0.118 2.604 1.308
H15 1.691 2.792 -0.436
H16 2.907 2.716 0.826
H17 2.090 0.431 1.455
H18 2.682 0.518 -0.208
H19 -0.861 -3.050 0.111
H20 -0.365 -2.893 -1.575
H21 -4.155 -1.611 -1.605
H22 -2.797 -0.640 -1.104

Bonds of each atom but hydrogen, with their lengths:
C1: C2 1.522, H12 1.091, H13 1.088, H14 1.088
C2: C1 1.522, C3 1.509, H15 1.090, H16 1.092
C3: C2 1.509, O4 1.442, H17 1.090, H18 1.089
O4: C3 1.442, C5 1.327
C5: O4 1.327, O6 1.202, O7 1.340
O6: C5 1.202
O7: C5 1.340, C8 1.430
C8: O7 1.430, C9 1.515, H19 1.089, H20 1.087
C9: C8 1.515, N10 1.348, O11 1.214
N10: C9 1.348, H21 1.003, H22 1.001
O11: C9 1.214

Double bonds: C5=O6, C9=O11

SMILES: CCCOC(=O)OCC(N)=O